Reaction enthalpies from bond strengths (computed, gas phase, 298.15 K, bond dissociation enthalpies in kcal/mol, ±0.5 kcal/mol)

NC(=O)c1ccc2cc[nH]c2c1 + chlorine (ClCl) → NC(=O)c1ccc2cc(Cl)[nH]c2c1 + hydrogen chloride (Cl); broken C-H in NC(=O)c1ccc2cc[nH]c2c1 119.2, Cl-Cl in chlorine (ClCl) 57.8; formed C-Cl in NC(=O)c1ccc2cc(Cl)[nH]c2c1 101.4, H-Cl in hydrogen chloride (Cl) 103.0; ΔH 177.0 - 204.4 = -27.4 kcal/mol

C=CC(NC=CC)NC(C)=O + hydrogen chloride (Cl) → C=CC(NC=CC)NC(=O)CCl + hydrogen ([H][H]); broken C-H in C=CC(NC=CC)NC(C)=O 98.2, Cl-H in hydrogen chloride (Cl) 103.0; formed C-Cl in C=CC(NC=CC)NC(=O)CCl 79.9, H-H in hydrogen ([H][H]) 104.1; ΔH 201.2 - 184.0 = 17.2 kcal/mol

N#Cc1cccc(CCCl)c1 + hydrogen sulfide (S) → N#Cc1cccc(S)c1 + chloroethane (CCCl); broken C-C in N#Cc1cccc(CCCl)c1 103.0, S-H in hydrogen sulfide (S) 90.9; formed C-S in N#Cc1cccc(S)c1 87.8, C-H in chloroethane (CCCl) 101.5; ΔH 193.9 - 189.3 = 4.6 kcal/mol

NCCN=CC[N+](=O)[O-] + chlorine (ClCl) → NCCN=CCl + O=[N+]([O-])CCl; broken C-C in NCCN=CC[N+](=O)[O-] 88.6, Cl-Cl in chlorine (ClCl) 57.8; formed C-Cl in NCCN=CCl 87.2, C-Cl in O=[N+]([O-])CCl 77.2; ΔH 146.4 - 164.4 = -18.0 kcal/mol